Enthalpies of isomers (calculated, gas phase, 298.15 K):

C7H12F3O2P (±0.2 kcal/mol):

isomer                           ΔH relative to the lowest isomer listed (kcal/mol)
CP(C)O[C@@H]1CC[C@@H]1OC(F)(F)F  3.4
CP(C)O[C@@H]1CC[C@H]1OC(F)(F)F   0.0

C9H13NO (±0.5 kcal/mol):

isomer                  ΔH relative to the lowest isomer listed (kcal/mol)
NCOCCc1ccccc1           0.0
N#C[C@@H](CC=O)CC1CCC1  20.1
C=C(C)/C=C/C=C/NC(C)=O  7.3

C2H4BrNO (±0.15 kcal/mol):

isomer       ΔH relative to the lowest isomer listed (kcal/mol)
C/C(Br)=N\O  3.0
C/C(Br)=N/O  0.0

C13H15NO (±0.2 kcal/mol):

isomer                         ΔH relative to the lowest isomer listed (kcal/mol)
C=CC/C=C/O[C@@H](C=C)c1ccncc1  0.3
C=CC/C=C\O[C@@H](C=C)c1ccncc1  0.0